Conformers, calculated (gas phase, atoms numbered as in the SMILES, hydrogens last, from a machine-learned potential, ±0.004 eV)

COC(=O)c1cnnc(Cl)c1OC(F)(F)F:

| conformer | shape | energy above the lowest (eV) |
| --- | --- | --- |
| 1 | C1-O2-C3-O4 3°; O2-C3-C5-C6 -147°; C9-C11-O12-C13 -100°; C11-O12-C13-F14 -60° | 0.000 |
| 2 | C1-O2-C3-O4 -1°; O2-C3-C5-C6 34°; C9-C11-O12-C13 -99°; C11-O12-C13-F14 -178° | 0.028 |

COC(=O)c1cnnc(OC(=O)OCC(=O)O)n1:

| conformer | shape | energy above the lowest (eV) |
| --- | --- | --- |
| 1 | C1-O2-C3-O4 0°; O2-C3-C5-C6 -180°; N8-C9-O10-C11 -75°; C9-O10-C11-O12 -8°; O10-C11-O13-C14 176° | 0.000 |
| 2 | C1-O2-C3-O4 1°; O2-C3-C5-C6 -175°; N8-C9-O10-C11 -73°; C9-O10-C11-O12 -8°; O10-C11-O13-C14 176° | 0.000 |
| 3 | C1-O2-C3-O4 0°; O2-C3-C5-C6 177°; N8-C9-O10-C11 117°; C9-O10-C11-O12 -10°; O10-C11-O13-C14 174° | 0.004 |
| 4 | C1-O2-C3-O4 0°; O2-C3-C5-C6 -177°; N8-C9-O10-C11 -76°; C9-O10-C11-O12 -7°; O10-C11-O13-C14 178° | 0.033 |
| 5 | C1-O2-C3-O4 0°; O2-C3-C5-C6 -5°; N8-C9-O10-C11 75°; C9-O10-C11-O12 7°; O10-C11-O13-C14 -175° | 0.054 |

COC(=O)c1cnnc(OC)c1O:

| conformer | shape | energy above the lowest (eV) |
| --- | --- | --- |
| 1 | C1-O2-C3-O4 0°; O2-C3-C5-C6 0°; N8-C9-O10-C11 0°; C9-C12-O13-H21 180°; hydrogen bond O13-H···O4 1.77 Å | 0.000 |
| 2 | C1-O2-C3-O4 0°; O2-C3-C5-C6 180°; N8-C9-O10-C11 0°; C9-C12-O13-H21 -180° | 0.147 |

COC(=O)c1cnnc(S[C@]2(C#N)O[C@H]3OCN[C@H]3O2)c1:

| conformer | shape | energy above the lowest (eV) |
| --- | --- | --- |
| 1 | C1-O2-C3-O4 0°; O2-C3-C5-C6 -179°; N8-C9-S10-C11 0°; C9-S10-C11-C12 -179° | 0.000 |
| 2 | C1-O2-C3-O4 0°; O2-C3-C5-C6 1°; N8-C9-S10-C11 0°; C9-S10-C11-C12 -179° | 0.002 |
| 3 | C1-O2-C3-O4 0°; O2-C3-C5-C6 -178°; N8-C9-S10-C11 12°; C9-S10-C11-C12 174° | 0.003 |
| 4 | C1-O2-C3-O4 0°; O2-C3-C5-C6 1°; N8-C9-S10-C11 -5°; C9-S10-C11-C12 -57° | 0.171 |

COC(=O)c1cnnc(S[C@]2(C#N)O[C@H]3OCN[C@@H]3O2)c1:

| conformer | shape | energy above the lowest (eV) |
| --- | --- | --- |
| 1 | C1-O2-C3-O4 0°; O2-C3-C5-C6 178°; N8-C9-S10-C11 -60°; C9-S10-C11-C12 -127° | 0.000 |
| 2 | C1-O2-C3-O4 0°; O2-C3-C5-C6 -2°; N8-C9-S10-C11 -58°; C9-S10-C11-C12 -128° | 0.006 |
| 3 | C1-O2-C3-O4 0°; O2-C3-C5-C6 -1°; N8-C9-S10-C11 9°; C9-S10-C11-C12 54° | 0.010 |
| 4 | C1-O2-C3-O4 0°; O2-C3-C5-C6 -1°; N8-C9-S10-C11 4°; C9-S10-C11-C12 56° | 0.010 |

COC(=O)c1cnnc(S[C@]2(C#N)O[C@@H]3OCN[C@H]3O2)c1:

| conformer | shape | energy above the lowest (eV) |
| --- | --- | --- |
| 1 | C1-O2-C3-O4 1°; O2-C3-C5-C6 179°; N8-C9-S10-C11 -96°; C9-S10-C11-C12 -67° | 0.000 |
| 2 | C1-O2-C3-O4 -1°; O2-C3-C5-C6 179°; N8-C9-S10-C11 159°; C9-S10-C11-C12 -52° | 0.001 |
| 3 | C1-O2-C3-O4 0°; O2-C3-C5-C6 -8°; N8-C9-S10-C11 154°; C9-S10-C11-C12 -50° | 0.008 |
| 4 | C1-O2-C3-O4 0°; O2-C3-C5-C6 1°; N8-C9-S10-C11 -9°; C9-S10-C11-C12 -54° | 0.024 |
| 5 | C1-O2-C3-O4 0°; O2-C3-C5-C6 179°; N8-C9-S10-C11 -13°; C9-S10-C11-C12 -52° | 0.033 |